## Isomers, calculated (isolated molecules, 298.15 K, machine-learned potential, ±0.3 kcal/mol)

### C8H8N4O4

isomer: enthalpy above the lowest of these (kcal/mol)
O=C[C@H]1c2ncnnc2C[C@]1(NO)C(=O)O: 0.0
O=C[C@H]1c2ncnnc2C[C@@]1(NO)C(=O)O: 0.8

### C3H9BO3Si

O=C(C[SiH3])CB(O)O: 0.0
O=C[C@H]([SiH3])CB(O)O: 9.7
O=C[C@H](C[SiH3])B(O)O: 11.4

### C13H22F3NO2

CC(C)(C)NC(=O)[C@H]1CCCCC[C@@H]1OC(F)(F)F: 0.0
CC(C)(C)NC(=O)[C@H]1CCCCC[C@H]1OC(F)(F)F: 0.8